**Enthalpies of homolysis of CN(C)c1ncc(C2CC2)cn1 (computed, gas phase, 298.15 K, machine-learned potential, ±0.02 eV)**

| bond | radicals formed | enthalpy of homolysis (eV) |
| --- | --- | --- |
| C-C | CN(C)c1nc[c]cn1 + [CH]1CC1 | 4.974 |
| C-H | CN(C)c1ncc(C2[CH]C2)cn1 + hydrogen atom ([H]) | 4.720 |
| C-H | CN(C)c1n[c]c(C2CC2)cn1 + hydrogen atom ([H]) | 4.527 |
| C-N | C[N]C + [c]1ncc(C2CC2)cn1 | 4.431 |
| C-H | CN(C)c1ncc([C]2CC2)cn1 + hydrogen atom ([H]) | 4.220 |
| C-H | [CH2]N(C)c1ncc(C2CC2)cn1 + hydrogen atom ([H]) | 3.944 |
| C-N | methyl radical ([CH3]) + C[N]c1ncc(C2CC2)cn1 | 3.503 |